Bond dissociation enthalpies of CS(=O)(=O)CC(=O)N=CC1CC1 (computed, isolated molecules, 298.15 K, machine-learned potential, ±0.02 eV)

| bond | radicals formed | bond dissociation enthalpy (eV) |
| --- | --- | --- |
| C-S | C[S](=O)=O + [CH2]C(=O)N=CC1CC1 | 2.873 |
| C-S | methyl radical, [CH3] + O=C(C[S](=O)=O)N=CC1CC1 | 3.219 |
| C-C | [CH2]S(C)(=O)=O + O=[C]N=CC1CC1 | 3.292 |
| C-N | CS(=O)(=O)C[C]=O + [N]=CC1CC1 | 3.564 |
| C-H | CS(=O)(=O)CC(=O)N=[C]C1CC1 + hydrogen atom, [H] | 4.342 |
| C-H | CS(=O)(=O)CC(=O)N=C[C]1CC1 + hydrogen atom, [H] | 4.364 |
| C-H | CS(=O)(=O)[CH]C(=O)N=CC1CC1 + hydrogen atom, [H] | 4.371 |
| C-H | [CH2]S(=O)(=O)CC(=O)N=CC1CC1 + hydrogen atom, [H] | 4.565 |
| C-C | [CH]=NC(=O)CS(C)(=O)=O + [CH]1CC1 | 4.624 |
| C-H | CS(=O)(=O)CC(=O)N=CC1[CH]C1 + hydrogen atom, [H] | 4.758 |